# Isomers of C9H15NO3 (computed, isolated molecules, 298.15 K, ±0.01 eV)

{"isomer": "C=C[C@@H](OC/C=C\\CN)OC(C)=O", "enthalpy_above_the_lowest_of_these_ev": 0.083}
{"isomer": "C=C[C@@H](OC/C=C/CN)OC(C)=O", "enthalpy_above_the_lowest_of_these_ev": 0.000}